## Conformers, calculated (isolated molecules, atoms numbered as in the SMILES, hydrogens last, machine-learned potential, ±0.1 kcal/mol)

### CS[C@]1(Cl)C[C@H](C(=O)N[C@@H]2CCCO2)C[C@@H](S(C)(=O)=O)C1

| conformer | shape | energy above the lowest (kcal/mol) |
| --- | --- | --- |
| 1 | C1-S2-C3-Cl4 61°; C5-C6-C7-O8 -73°; C6-C7-N9-C10 -171°; C7-N9-C10-C11 -80°; C15-C16-S17-C18 -82°; S2 on C3 equatorial; Cl4 on C3 axial; C7 on C6 equatorial; S17 on C16 axial | 0.00 |
| 2 | C1-S2-C3-Cl4 -60°; C5-C6-C7-O8 -86°; C6-C7-N9-C10 -165°; C7-N9-C10-C11 -146°; C15-C16-S17-C18 -60° | 0.50 |
| 3 | C1-S2-C3-Cl4 -61°; C5-C6-C7-O8 -26°; C6-C7-N9-C10 12°; C7-N9-C10-C11 -161°; C15-C16-S17-C18 162°; S2 on C3 equatorial; Cl4 on C3 axial; C7 on C6 equatorial; S17 on C16 axial | 0.59 |
| 4 | C1-S2-C3-Cl4 -61°; C5-C6-C7-O8 -57°; C6-C7-N9-C10 -174°; C7-N9-C10-C11 -68°; C15-C16-S17-C18 -82°; S2 on C3 equatorial; Cl4 on C3 axial; C7 on C6 equatorial; S17 on C16 axial | 0.81 |
| 5 | C1-S2-C3-Cl4 60°; C5-C6-C7-O8 -98°; C6-C7-N9-C10 23°; C7-N9-C10-C11 -167°; C15-C16-S17-C18 -80°; S2 on C3 equatorial; Cl4 on C3 axial; C7 on C6 equatorial; S17 on C16 axial | 2.18 |

### CP(C)n1c(Br)nnc1/C=N/O

| conformer | shape | energy above the lowest (kcal/mol) |
| --- | --- | --- |
| 1 | C1-P2-N4-C5 -128°; N8-C9-C10-N11 180°; C10-N11-O12-H20 -180° | 0.00 |
| 2 | C1-P2-N4-C5 -70°; N8-C9-C10-N11 149°; C10-N11-O12-H20 179° | 1.36 |
| 3 | C1-P2-N4-C5 53°; N8-C9-C10-N11 -12°; C10-N11-O12-H20 -180° | 2.72 |
| 4 | C1-P2-N4-C5 -52°; N8-C9-C10-N11 1°; C10-N11-O12-H20 180° | 2.75 |

### CP(C)n1c(Br)nnc1/C=N\O

| conformer | shape | energy above the lowest (kcal/mol) |
| --- | --- | --- |
| 1 | C1-P2-N4-C5 -53°; N8-C9-C10-N11 0°; C10-N11-O12-H20 0°; hydrogen bond O12-H···N8 1.76 Å | 0.00 |
| 2 | C1-P2-N4-C5 -128°; N8-C9-C10-N11 0°; C10-N11-O12-H20 0°; hydrogen bond O12-H···N8 1.75 Å | 1.10 |
| 3 | C1-P2-N4-C5 -62°; N8-C9-C10-N11 125°; C10-N11-O12-H20 -179° | 2.75 |

### COC(=O)C[C@H](C)O[N+](=O)[O-]

| conformer | shape | energy above the lowest (kcal/mol) |
| --- | --- | --- |
| 1 | C1-O2-C3-O4 -1°; O2-C3-C5-C6 176°; C3-C5-C6-C7 -74°; C5-C6-O8-N9 -78°; C6-O8-N9-O10 178° | 0.00 |
| 2 | C1-O2-C3-O4 0°; O2-C3-C5-C6 -156°; C3-C5-C6-C7 -173°; C5-C6-O8-N9 -157°; C6-O8-N9-O10 0° | 0.02 |
| 3 | C1-O2-C3-O4 -1°; O2-C3-C5-C6 170°; C3-C5-C6-C7 -72°; C5-C6-O8-N9 -161°; C6-O8-N9-O10 5° | 0.33 |
| 4 | C1-O2-C3-O4 3°; O2-C3-C5-C6 95°; C3-C5-C6-C7 72°; C5-C6-O8-N9 -70°; C6-O8-N9-O10 -9° | 0.60 |

### CC#Cc1cc(CC(C)=O)[nH]n1

| conformer | shape | energy above the lowest (kcal/mol) |
| --- | --- | --- |
| 1 | C5-C6-C7-C8 155°; C6-C7-C8-C9 -158°; hydrogen bond N11-H···O10 2.13 Å | 0.00 |
| 2 | C5-C6-C7-C8 152°; C6-C7-C8-C9 -157°; hydrogen bond N11-H···O10 2.14 Å | 0.00 |

### CN(C)[C@H]1SN[C@H](Sc2nccnn2)[C@@H]1C(=O)O

| conformer | shape | energy above the lowest (kcal/mol) |
| --- | --- | --- |
| 1 | C1-N2-C4-S5 65°; N6-C7-S8-C9 168°; C7-S8-C9-N10 178°; C7-C15-C16-O17 -64°; C15-C16-O18-H31 -178° | 0.00 |
| 2 | C1-N2-C4-S5 -69°; N6-C7-S8-C9 168°; C7-S8-C9-N10 179°; C7-C15-C16-O17 -62°; C15-C16-O18-H31 -179° | 1.00 |
| 3 | C1-N2-C4-S5 65°; N6-C7-S8-C9 171°; C7-S8-C9-N10 175°; C7-C15-C16-O17 114°; C15-C16-O18-H31 178° | 1.22 |
| 4 | C1-N2-C4-S5 66°; N6-C7-S8-C9 96°; C7-S8-C9-N10 -173°; C7-C15-C16-O17 -24°; C15-C16-O18-H31 178° | 1.86 |
| 5 | C1-N2-C4-S5 164°; N6-C7-S8-C9 174°; C7-S8-C9-N10 173°; C7-C15-C16-O17 116°; C15-C16-O18-H31 178° | 1.99 |